Computed geometry and vibrations (isolated molecules, Å, at the energy minimum):

C(=N/[C@H]1NCC[C@@H]2NCCC[C@@H]12)/c1ccnnc1, C13H19N5:

Vibrational wavenumbers, cm⁻¹: 32, 33, 64, 85, 100, 147, 169, 207, 240, 268, 313, 343, 360, 384, 392, 414, 425, 440, 471, 485, 547, 595, 616, 662, 682, 753, 768, 782, 793, 809, 850, 869, 882, 889, 912, 925, 946, 964, 971, 981, 1005, 1008, 1025, 1034, 1065, 1071, 1072, 1118, 1132, 1137, 1146, 1161, 1163, 1171, 1175, 1206, 1240, 1249, 1257, 1281, 1290, 1308, 1314, 1328, 1345, 1357, 1367, 1376, 1382, 1384, 1390, 1404, 1408, 1428, 1438, 1482, 1484, 1487, 1492, 1499, 1500, 1511, 1512, 1587, 1628, 1683, 2940, 2947, 2979, 3024, 3027, 3032, 3039, 3057, 3073, 3079, 3084, 3092, 3096, 3104, 3171, 3174, 3197, 3494, 3513
Zero-point energy: 8.728 eV
Entropy at 298.15 K (vibrations below 60 cm^-1 counted as 60): 513.4 J/(mol K)
Rotational constants (GHz): 0.927, 0.221, 0.195

37
C(=N/[C@H]1NCC[C@@H]2NCCC[C@@H]12)/c1ccnnc1
C -0.3920 -0.9480 2.2798
N 0.2484 -0.7952 1.1886
C -0.0089 0.3659 0.3479
N 0.9440 1.4064 0.7717
C 1.5925 2.0840 -0.3510
C 2.3756 1.1295 -1.2516
C 1.6013 -0.1730 -1.5125
N 1.6816 -0.5200 -2.9300
C 1.0311 -1.7929 -3.2232
C -0.4536 -1.6718 -2.9237
C -0.6587 -1.2790 -1.4653
C 0.1340 -0.0206 -1.1289
C -1.4402 -0.0994 2.8934
C -1.4765 1.2833 2.8652
C -2.5390 1.8969 3.5257
N -3.5000 1.2424 4.1731
N -3.4605 -0.0901 4.2170
C -2.4665 -0.7274 3.6095
H -0.1619 -1.8505 2.8446
H -1.0310 0.7362 0.4953
H 1.6584 0.9470 1.3262
H 0.8205 2.6001 -0.9220
H 2.2469 2.8544 0.0545
H 2.5789 1.6150 -2.2084
H 3.3378 0.9031 -0.7878
H 2.0143 -0.9776 -0.8853
H 2.6549 -0.5606 -3.2057
H 1.4496 -2.6173 -2.6251
H 1.1930 -2.0280 -4.2748
H -0.8814 -0.9121 -3.5809
H -0.9545 -2.6173 -3.1356
H -1.7189 -1.1238 -1.2501
H -0.3149 -2.0914 -0.8208
H -0.2709 0.8039 -1.7248
H -0.7039 1.8608 2.3730
H -2.6330 2.9737 3.5460
H -2.4966 -1.8065 3.6960

C(=N/C1NCCCN1)/[C@H]1CC[C@H]2CO[C@@H]2C1, C12H21N3O:

Vibrational wavenumbers, cm⁻¹: 22, 46, 72, 93, 124, 179, 234, 239, 245, 304, 322, 342, 356, 380, 432, 449, 470, 512, 528, 548, 597, 618, 647, 702, 782, 801, 813, 849, 867, 868, 888, 911, 915, 940, 949, 965, 974, 978, 994, 1008, 1032, 1055, 1076, 1082, 1092, 1134, 1139, 1153, 1161, 1171, 1174, 1191, 1207, 1214, 1221, 1250, 1258, 1276, 1295, 1305, 1309, 1318, 1341, 1355, 1363, 1369, 1371, 1372, 1383, 1393, 1403, 1423, 1432, 1452, 1468, 1480, 1490, 1493, 1499, 1503, 1504, 1508, 1523, 1712, 2968, 3007, 3020, 3022, 3026, 3027, 3032, 3035, 3043, 3046, 3076, 3078, 3078, 3088, 3093, 3094, 3096, 3101, 3126, 3486, 3507
Zero-point energy: 9.049 eV
Entropy at 298.15 K (vibrations below 60 cm^-1 counted as 60): 492.7 J/(mol K)
Rotational constants (GHz): 1.340, 0.237, 0.220

37
C(=N/C1NCCCN1)/[C@H]1CC[C@H]2CO[C@@H]2C1
C 0.0936 -0.3195 -1.2042
N 1.1161 -0.9903 -0.8560
C 1.6998 -0.7456 0.4487
N 2.6526 0.3485 0.2874
C 3.4865 0.5129 1.4780
C 4.1375 -0.7876 1.9377
C 3.0612 -1.8571 2.0964
N 2.2328 -2.0131 0.9057
C -0.6450 0.7328 -0.4088
C -1.2173 1.8067 -1.3702
C -2.4708 1.4037 -2.1784
C -3.4133 0.8643 -1.1339
C -4.6622 -0.0242 -1.1647
O -4.1361 -0.7533 -0.0123
C -2.8146 -0.3200 -0.4164
C -1.7091 0.0671 0.5183
H -0.2794 -0.5240 -2.2076
H 0.9796 -0.4215 1.2088
H 3.2342 0.1333 -0.5168
H 4.2302 1.2814 1.2720
H 2.8444 0.8946 2.2774
H 4.8702 -1.1132 1.1938
H 4.6682 -0.6347 2.8799
H 2.4011 -1.5792 2.9240
H 3.4935 -2.8247 2.3462
H 2.7607 -2.4236 0.1433
H 0.0903 1.2347 0.2198
H -0.4154 2.1205 -2.0410
H -1.4795 2.6820 -0.7710
H -2.8532 2.2734 -2.7132
H -2.2361 0.6374 -2.9205
H -3.5995 1.6386 -0.3845
H -5.6307 0.4219 -0.9552
H -4.7181 -0.6821 -2.0360
H -2.4353 -1.0513 -1.1445
H -2.0711 0.7890 1.2525
H -1.2659 -0.7782 1.0457

C(=N/[C@H]1NCCS1)/c1ncccn1, C8H10N4S:

Vibrational wavenumbers, cm⁻¹: 21, 61, 92, 118, 157, 205, 240, 306, 402, 406, 422, 496, 539, 561, 619, 639, 713, 729, 758, 815, 819, 835, 857, 885, 947, 956, 967, 1004, 1007, 1011, 1012, 1062, 1092, 1119, 1150, 1158, 1204, 1215, 1236, 1269, 1292, 1319, 1355, 1377, 1403, 1452, 1472, 1478, 1492, 1501, 1608, 1617, 1692, 3060, 3074, 3118, 3132, 3134, 3141, 3179, 3182, 3222, 3516
Zero-point energy: 4.955 eV
Entropy at 298.15 K (vibrations below 60 cm^-1 counted as 60): 439.1 J/(mol K)
Rotational constants (GHz): 1.920, 0.412, 0.372

23
C(=N/[C@H]1NCCS1)/c1ncccn1
C -1.4545 0.3807 0.7992
N -1.1458 -0.8478 0.6778
C 0.2002 -1.2975 0.4027
N 0.2500 -2.7187 0.6214
C -0.3492 -3.3558 -0.5429
C 0.2699 -2.7445 -1.8087
S 0.5985 -1.0065 -1.3937
C -0.6232 1.6023 0.6632
N 0.6737 1.4967 0.3598
C 1.3455 2.6393 0.2195
C 0.7429 3.8766 0.3823
C -0.6056 3.8714 0.7105
N -1.2992 2.7445 0.8520
H -2.4937 0.6104 1.0143
H 0.9481 -0.7879 1.0011
H 1.2225 -2.9933 0.6932
H -0.2016 -4.4330 -0.4970
H -1.4165 -3.1437 -0.5192
H -0.4070 -2.7995 -2.6582
H 1.2072 -3.2349 -2.0675
H 2.3939 2.5507 -0.0340
H 1.2942 4.7961 0.2613
H -1.1501 4.7942 0.8630

C(=N\[C@H]1Nc2nc(Sc3nnno3)ccc21)/c1ccccc1, C14H10N6OS:

Vibrational wavenumbers, cm⁻¹: 13, 18, 25, 46, 56, 64, 100, 124, 190, 209, 218, 240, 266, 292, 303, 363, 390, 395, 410, 445, 492, 504, 528, 548, 602, 603, 625, 634, 642, 669, 703, 704, 723, 766, 771, 795, 833, 848, 864, 870, 940, 953, 969, 975, 991, 997, 1012, 1016, 1019, 1023, 1046, 1065, 1078, 1096, 1104, 1126, 1175, 1176, 1192, 1222, 1251, 1261, 1282, 1293, 1328, 1344, 1356, 1367, 1416, 1428, 1438, 1459, 1481, 1486, 1532, 1628, 1637, 1652, 1665, 1691, 3018, 3032, 3172, 3187, 3198, 3204, 3207, 3213, 3221, 3554
Zero-point energy: 6.203 eV
Entropy at 298.15 K (vibrations below 60 cm^-1 counted as 60): 577.5 J/(mol K)
Rotational constants (GHz): 0.535, 0.104, 0.091

32
C(=N\[C@H]1Nc2nc(Sc3nnno3)ccc21)/c1ccccc1
C -1.5331 -0.4703 -1.8048
N -0.9987 -0.5018 -0.6472
C -1.8506 -0.1809 0.4595
N -1.7046 -1.1633 1.5940
C -1.0563 -0.1608 2.3402
N -0.4901 -0.0916 3.5175
C -0.0850 1.1728 3.7773
S 0.7025 1.4162 5.3575
C 2.2925 0.8976 4.9179
N 2.7545 0.5839 3.7400
N 4.0706 0.2700 3.9885
N 4.3817 0.3822 5.1872
O 3.1939 0.8109 5.8833
C -0.2485 2.2765 2.9503
C -0.8628 2.1341 1.6855
C -1.2575 0.8575 1.4072
C -0.7806 -0.7696 -3.0255
C 0.5854 -1.0643 -2.9801
C 1.2678 -1.3537 -4.1509
C 0.5975 -1.3503 -5.3740
C -0.7591 -1.0546 -5.4243
C -1.4461 -0.7640 -4.2508
H -2.5913 -0.2177 -1.9384
H -2.8997 -0.0418 0.1829
H -1.2047 -2.0192 1.3907
H 0.1273 3.2336 3.2776
H -0.9680 2.9755 1.0162
H 1.0888 -1.0614 -2.0243
H 2.3231 -1.5833 -4.1155
H 1.1348 -1.5774 -6.2837
H -1.2800 -1.0518 -6.3709
H -2.5035 -0.5335 -4.2829